## Deprotonation enthalpies of COC(C)=NCN, calculated (isolated molecules, 298.15 K, from a machine-learned potential, ±0.019 eV)

ion formed: atom; deprotonation enthalpy (eV)
COC(C)=NC[NH-]: N; 16.902